## Bonds broken and formed (calculated, isolated molecules, 298.15 K, bond dissociation enthalpies in kJ/mol, ±2 kJ/mol)

NC(Cl)C(=O)NCCc1ccccc1 + chloromethane (CCl) -> CCCNC(=O)C(N)Cl + chlorobenzene (Clc1ccccc1); broken C-C in NC(Cl)C(=O)NCCc1ccccc1 440.5, C-Cl in chloromethane (CCl) 349.7; formed C-C in CCCNC(=O)C(N)Cl 379.9, C-Cl in chlorobenzene (Clc1ccccc1) 405.4; ΔH 790.2 - 785.3 = 4.9 kJ/mol

CC(=O)NCCCCS(C)(=O)=O + hydrogen ([H][H]) -> CS(=O)(=O)CCCCNC=O + methane (C); broken C-C in CC(=O)NCCCCS(C)(=O)=O 369.7, H-H in hydrogen ([H][H]) 435.4; formed C-H in CS(=O)(=O)CCCCNC=O 389.4, C-H in methane (C) 438.0; ΔH 805.1 - 827.4 = -22.3 kJ/mol

CC(CCc1ccccc1)C(C)(C)C + bromine (BrBr) -> CC(CCBr)C(C)(C)C + bromobenzene (Brc1ccccc1); broken C-C in CC(CCc1ccccc1)C(C)(C)C 429.6, Br-Br in bromine (BrBr) 192.5; formed C-Br in CC(CCBr)C(C)(C)C 297.1, C-Br in bromobenzene (Brc1ccccc1) 343.3; ΔH 622.1 - 640.4 = -18.3 kJ/mol

CN=C(F)COC(F)(F)F + hydrogen bromide (Br) -> CN=C(Br)COC(F)(F)F + hydrogen fluoride (F); broken C-F in CN=C(F)COC(F)(F)F 493.5, Br-H in hydrogen bromide (Br) 364.7; formed C-Br in CN=C(Br)COC(F)(F)F 301.3, F-H in hydrogen fluoride (F) 570.3; ΔH 858.2 - 871.6 = -13.4 kJ/mol